## Conformers of CCOCOc1cnc(C(=O)OC)c(Cl)c1 (computed, isolated molecules, atoms numbered as in the SMILES, hydrogens last, ±0.4 kJ/mol)

| conformer | shape | relative energy (kJ/mol) |
| --- | --- | --- |
| 1 | C1-C2-O3-C4 -179°; C2-O3-C4-O5 -67°; O3-C4-O5-C6 -70°; C4-O5-C6-C7 -172°; N8-C9-C10-O11 133° | 0.00 |
| 2 | C1-C2-O3-C4 -176°; C2-O3-C4-O5 -67°; O3-C4-O5-C6 -71°; C4-O5-C6-C7 -170°; N8-C9-C10-O11 -60° | 2.04 |
| 3 | C1-C2-O3-C4 179°; C2-O3-C4-O5 67°; O3-C4-O5-C6 69°; C4-O5-C6-C7 173°; N8-C9-C10-O11 -64° | 2.13 |
| 4 | C1-C2-O3-C4 94°; C2-O3-C4-O5 -69°; O3-C4-O5-C6 -70°; C4-O5-C6-C7 -173°; N8-C9-C10-O11 136° | 3.90 |
| 5 | C1-C2-O3-C4 76°; C2-O3-C4-O5 66°; O3-C4-O5-C6 69°; C4-O5-C6-C7 172°; N8-C9-C10-O11 135° | 5.01 |